Calculated positions (Å), a relaxed molecule. Atoms in the order of the SMILES, hydrogens last

26
C11H14O
C -0.190 4.002 0.931
C -0.444 2.693 0.800
C 0.610 1.711 0.635
C 0.428 0.383 0.467
C 1.536 -0.566 0.307
C 1.311 -1.889 0.283
C 2.931 -0.020 0.211
C -0.968 -0.168 0.403
O -1.709 -0.152 1.361
C -1.438 -0.679 -0.950
C -2.343 -1.864 -0.832
C -2.153 -3.002 -1.495
H -0.988 4.719 1.055
H 0.824 4.379 0.920
H -1.467 2.341 0.831
H 1.623 2.099 0.638
H 0.318 -2.310 0.380
H 2.130 -2.586 0.178
H 3.203 0.519 1.119
H 3.029 0.675 -0.624
H 3.643 -0.830 0.072
H -0.587 -0.894 -1.595
H -1.977 0.166 -1.394
H -3.174 -1.763 -0.144
H -1.321 -3.125 -2.178
H -2.826 -3.838 -1.379

Bonds of each atom but hydrogen, with their lengths:
C1: C2 1.340, H13 1.080, H14 1.082
C2: C1 1.340, C3 1.450, H15 1.082
C3: C2 1.450, C4 1.351, H16 1.085
C4: C3 1.351, C5 1.468, C8 1.502
C5: C4 1.468, C6 1.342, C7 1.501
C6: C5 1.342, H17 1.083, H18 1.081
C7: C5 1.501, H19 1.090, H20 1.091, H21 1.087
C8: C4 1.502, O9 1.211, C10 1.521
O9: C8 1.211
C10: C8 1.521, C11 1.496, H22 1.089, H23 1.096
C11: C10 1.496, C12 1.331, H24 1.084
C12: C11 1.331, H25 1.083, H26 1.079

Double bonds: C1=C2, C3=C4, C5=C6, C8=O9, C11=C12

C3=C4 Z: C2 and C8 on the same side

SMILES: C=C/C=C(/C(=C)C)C(=O)CC=C